## Computed deprotonation enthalpies (gas phase, 298.15 K, machine-learned potential, ±0.6 kcal/mol)

### COCC=Cc1cccc(S(C)(=O)=O)c1

ion formed,atom,deprotonation enthalpy (kcal/mol)
[CH2-]S(=O)(=O)c1cccc(C=CCOC)c1,C,362.5

### COc1cccc(C=CCCO)c1

ion formed,atom,deprotonation enthalpy (kcal/mol)
COc1cccc(C=CCC[O-])c1,O,364.0

### CS(=O)(=O)C=Cc1ccccc1

ion formed,atom,deprotonation enthalpy (kcal/mol)
[CH2-]S(=O)(=O)C=Cc1ccccc1,C,361.6

### CS(=O)(=O)c1cccc(C=CCC#N)c1

ion formed,atom,deprotonation enthalpy (kcal/mol)
CS(=O)(=O)c1cccc(C=C[CH-]C#N)c1,C,336.0
[CH2-]S(=O)(=O)c1cccc(C=CCC#N)c1,C,359.4